# Effects of one substituent, computed (isolated molecules, 298.15 K, ±0.03 eV)

## Bond dissociation enthalpy

{"substituent": "aminomethyl", "molecule": "NCc1ccc2c(C3CC3)c[nH]c2c1", "product": "NCc1[c]cc2c(C3CC3)c[nH]c2c1 + [H]", "bond_dissociation_enthalpy_ev": 4.887}
{"substituent": "phenyl", "molecule": "c1ccc(-c2ccc3c(C4CC4)c[nH]c3c2)cc1", "product": "[c]1cc2c(C3CC3)c[nH]c2cc1-c1ccccc1 + [H]", "bond_dissociation_enthalpy_ev": 4.889}
{"substituent": "mercapto", "molecule": "Sc1ccc2c(C3CC3)c[nH]c2c1", "product": "Sc1[c]cc2c(C3CC3)c[nH]c2c1 + [H]", "bond_dissociation_enthalpy_ev": 4.908}
{"substituent": "methylsulfonyl", "molecule": "CS(=O)(=O)c1ccc2c(C3CC3)c[nH]c2c1", "product": "CS(=O)(=O)c1[c]cc2c(C3CC3)c[nH]c2c1 + [H]", "bond_dissociation_enthalpy_ev": 4.968}
{"substituent": "nitro", "molecule": "O=[N+]([O-])c1ccc2c(C3CC3)c[nH]c2c1", "product": "O=[N+]([O-])c1[c]cc2c(C3CC3)c[nH]c2c1 + [H]", "bond_dissociation_enthalpy_ev": 5.012}

{"substituent": "cyano", "molecule": "CC(=O)NCOCOCC#N", "product": "CC(=O)NCOC[O] + [CH2]C#N", "bond_dissociation_enthalpy_ev": 3.202}
{"substituent": "H", "molecule": "COCOCNC(C)=O", "product": "[CH3] + CC(=O)NCOC[O]", "bond_dissociation_enthalpy_ev": 3.583}
{"substituent": "amino", "molecule": "CC(=O)NCOCOCN", "product": "CC(=O)NCOC[O] + [CH2]N", "bond_dissociation_enthalpy_ev": 3.627}
{"substituent": "chloromethyl", "molecule": "CC(=O)NCOCOCCCl", "product": "CC(=O)NCOC[O] + [CH2]CCl", "bond_dissociation_enthalpy_ev": 3.643}
{"substituent": "allyl", "molecule": "C=CCCOCOCNC(C)=O", "product": "[CH2]CC=C + CC(=O)NCOC[O]", "bond_dissociation_enthalpy_ev": 3.678}

## Deprotonation enthalpy

{"substituent": "formyl", "molecule": "C=Cc1cccc(C(=O)OCC=O)c1", "product": "C=Cc1cccc(C(=O)O[CH-]C=O)c1", "deprotonation_enthalpy_ev": 15.270}
{"substituent": "methylsulfonyl", "molecule": "C=Cc1cccc(C(=O)OCS(C)(=O)=O)c1", "product": "C=Cc1cccc(C(=O)O[CH-]S(C)(=O)=O)c1", "deprotonation_enthalpy_ev": 15.580}
{"substituent": "cyano", "molecule": "C=Cc1cccc(C(=O)OCC#N)c1", "product": "C=Cc1cccc(C(=O)O[CH-]C#N)c1", "deprotonation_enthalpy_ev": 15.630}
{"substituent": "methoxycarbonyl", "molecule": "C=Cc1cccc(C(=O)OCC(=O)OC)c1", "product": "C=Cc1cccc(C(=O)O[CH-]C(=O)OC)c1", "deprotonation_enthalpy_ev": 15.677}
{"substituent": "carbamoyl", "molecule": "C=Cc1cccc(C(=O)OCC(N)=O)c1", "product": "C=Cc1cccc(C(=O)O[CH-]C(N)=O)c1", "deprotonation_enthalpy_ev": 15.815}